**Enthalpies of homolysis (computed, isolated molecules, 298.15 K, from a machine-learned potential, ±1.9 kJ/mol)**

C=C(C)CCCBr

bond: radicals formed, enthalpy of homolysis (kJ/mol)
C-H: [CH]=C(C)CCCBr + [H], 469
C-H: C=C(C)CC[CH]Br + [H], 415
C-C: C=[C]CCCBr + [CH3], 414
C-C: C=[C]C + [CH2]CCBr, 414
C-H: C=C(C)C[CH]CBr + [H], 402
C-C: [CH2]CC(=C)C + [CH2]Br, 379
C-H: [CH2]C(=C)CCCBr + [H], 369
C-H: C=C(C)[CH]CCBr + [H], 367
C-C: [CH2]C(=C)C + [CH2]CBr, 313
C-Br: [CH2]CCC(=C)C + [Br], 300

C#Cc1ccc(S(C)=O)cc1

C-C: [C]#C + CS(=O)c1cc[c]cc1, 585
C-H: [C]#Cc1ccc(S(C)=O)cc1 + [H], 550
C-H: C#Cc1[c]cc(S(C)=O)cc1 + [H], 477
C-H: C#Cc1c[c]c(S(C)=O)cc1 + [H], 472
C-H: C#Cc1ccc(S([CH2])=O)cc1 + [H], 428
C-S: C#Cc1cc[c]cc1 + C[S]=O, 275
C-S: C#Cc1ccc([S]=O)cc1 + [CH3], 213

CNc1cnc(C)[nH]1

C-H: CNc1[c]nc(C)[nH]1 + [H], 492
C-C: CNc1cn[c][nH]1 + [CH3], 456
C-N: C[NH] + Cc1nc[c][nH]1, 438
C-H: [CH2]Nc1cnc(C)[nH]1 + [H], 389
C-H: [CH2]c1ncc(NC)[nH]1 + [H], 368
N-H: C[N]c1cnc(C)[nH]1 + [H], 323
N-H: CNC1=CN=C(C)[N]1 + [H], 318
C-N: [CH3] + Cc1ncc([NH])[nH]1, 250